**Computed bond dissociation enthalpies (isolated molecules, 298.15 K, some bonds left out, machine-learned potential, ±2 kJ/mol)**

**COC(=O)CNCC(C)=O**

bond: radicals formed; bond dissociation enthalpy (kJ/mol)
C-C: [CH2]NCC(=O)OC + acetyl radical (C[C]=O); 320.0
C-H: COC(=O)CN[CH]C(C)=O + hydrogen atom ([H]); 322.8
C-N: COC(=O)C[NH] + [CH2]C(C)=O; 324.7
C-N: [CH2]C(=O)OC + CC(=O)C[NH]; 330.6
C-H: COC(=O)[CH]NCC(C)=O + hydrogen atom ([H]); 336.9
C-C: COC(=O)CNC[C]=O + methyl radical ([CH3]); 355.1
C-C: CO[C]=O + [CH2]NCC(C)=O; 358.5
C-H: [CH2]C(=O)CNCC(=O)OC + hydrogen atom ([H]); 404.4
N-H: COC(=O)C[N]CC(C)=O + hydrogen atom ([H]); 410.5
C-H: [CH2]OC(=O)CNCC(C)=O + hydrogen atom ([H]); 417.3
C-O: methoxy radical (C[O]) + CC(=O)CNC[C]=O; 417.4

**COC(=O)CNCC(N)=O**

C-N: [CH2]C(=O)OC + [NH]CC(N)=O; 329.6
C-H: COC(=O)[CH]NCC(N)=O + hydrogen atom ([H]); 341.0
C-N: COC(=O)C[NH] + [CH2]C(N)=O; 341.2
C-C: [CH2]NCC(=O)OC + N[C]=O; 342.2
C-H: COC(=O)CN[CH]C(N)=O + hydrogen atom ([H]); 362.7
C-C: CO[C]=O + [CH2]NCC(N)=O; 364.7
N-H: COC(=O)C[N]CC(N)=O + hydrogen atom ([H]); 406.8
C-N: COC(=O)CNC[C]=O + amino radical ([NH2]); 420.6
C-O: methoxy radical (C[O]) + NC(=O)CNC[C]=O; 421.2
C-H: [CH2]OC(=O)CNCC(N)=O + hydrogen atom ([H]); 427.3
N-H: COC(=O)CNCC([NH])=O + hydrogen atom ([H]); 480.3